Calculated positions (Å) and forces (kcal/mol/Å, ±0.2), distorted molecules. Atoms in the order of the SMILES, hydrogens last

# C=C(/C=C/F)B(O)O

Energy above the relaxed shape: 29.0 kcal/mol

14
positions, forces
C -0.243 1.778 -0.605 -5.5 -5.7 -7.1
C -0.080 0.508 -0.193 48.1 37.4 61.0
C -0.653 -0.615 -0.737 -92.1 108.1 -199.2
C -0.822 -1.825 -0.492 9.7 -128.3 72.8
F -1.472 -2.759 -1.199 1.6 17.1 -5.2
B 0.898 0.217 1.013 5.9 10.2 5.4
O 1.785 -0.816 0.999 -1.4 -0.4 -0.9
O 0.928 1.002 2.121 0.7 -0.6 2.9
H -0.858 2.027 -1.462 -0.8 -1.1 -0.2
H 0.254 2.602 -0.109 0.6 -2.1 0.1
H -1.249 -0.325 -1.856 34.9 -19.0 66.9
H -0.406 -2.215 0.426 -2.4 -15.4 2.7
H 1.778 -1.294 0.170 0.5 -0.2 0.7
H 0.241 1.668 2.110 0.2 -0.1 0.0

Bond to hydrogen, length, relaxed length, force on H away from its neighbour:
C1–H9 1.084 1.084 0.4
C1–H10 1.083 1.083 -1.3
C3–H11 1.301 1.084 -77.8
C4–H12 1.081 1.081 6.9
O7–H13 0.957 0.957 -0.5
O8–H14 0.957 0.957 -0.2

# SCSCOc1ccccc1

Energy above the relaxed shape: 8.9 kcal/mol

21
positions, forces
S -2.606 3.095 -1.885 11.5 -10.0 -6.6
C -0.937 2.825 -1.213 -24.8 -49.5 14.2
S -0.895 2.226 0.549 6.3 7.0 -19.5
C -1.644 0.602 0.306 -52.9 37.2 -21.6
O -0.964 -0.283 -0.480 -0.6 -5.0 -26.1
C 0.122 -0.900 0.015 22.2 -35.4 -17.5
C 0.752 -1.852 -0.857 3.5 32.8 72.9
C 1.832 -2.573 -0.353 -11.3 6.3 -28.0
C 2.337 -2.366 0.911 -22.6 23.8 34.3
C 1.688 -1.435 1.771 -8.8 -16.9 -63.4
C 0.576 -0.707 1.299 22.7 -8.1 21.8
H -2.932 4.022 -1.011 -4.7 10.1 8.9
H -0.367 3.692 -1.220 21.6 36.8 -1.5
H -0.457 2.069 -1.849 -4.4 5.3 4.9
H -2.630 0.806 -0.232 29.5 -8.5 15.4
H -1.877 0.246 1.285 -0.9 -10.5 16.9
H 0.375 -1.919 -1.820 -11.7 -9.9 -38.1
H 2.296 -3.279 -1.017 5.0 -5.7 -1.3
H 3.166 -2.942 1.260 8.1 -3.3 3.7
H 2.030 -1.254 2.737 13.4 3.8 33.1
H 0.125 0.007 1.972 -0.9 -0.4 -2.6

Bond to hydrogen, length, relaxed length, force on H away from its neighbour:
S1–H12 1.315 1.337 14.2
C2–H13 1.038 1.086 42.6
C2–H14 1.098 1.089 -8.4
C4–H15 1.142 1.087 -34.3
C4–H16 1.067 1.090 19.2
C7–H17 1.036 1.080 40.3
C8–H18 1.075 1.080 6.7
C9–H19 1.068 1.080 9.3
C10–H20 1.041 1.082 35.8
C11–H21 1.080 1.078 -1.5